# Enthalpies of isomers, calculated (gas phase, 298.15 K, ±3 kJ/mol)

## C10H11NO

| isomer | enthalpy above the lowest of these (kJ/mol) |
| --- | --- |
| CCc1cc2cccc(O)c2[nH]1 | 0.0 |
| Cc1cc2cccc(CO)c2[nH]1 | 3.9 |
| CCc1cccc2cc(O)[nH]c12 | 6.6 |
| CCc1c[nH]c2cc(O)ccc12 | 8.7 |
| Cc1cccc2cc(CO)[nH]c12 | 15.2 |
| Cc1ccc2c(CO)c[nH]c2c1 | 21.4 |
| Cc1c[nH]c2cc(CO)ccc12 | 23.1 |
| CCc1ccc2c(O)c[nH]c2c1 | 30.7 |
| COc1cccc2cc(C)[nH]c12 | 41.3 |
| Cc1ccc2cc(CN)oc2c1 | 45.7 |
| COc1ccc2c(C)c[nH]c2c1 | 51.6 |
| COc1c[nH]c2cc(C)ccc12 | 68.3 |

## C13H14N4O

| isomer | enthalpy above the lowest of these (kJ/mol) |
| --- | --- |
| Nc1ccc(NC(=O)Nc2ccc(N)cc2)cc1 | 0.0 |
| NCc1cccc(NC(=O)Nc2ccccn2)c1 | 4.5 |
| O=C(Nc1ncn[nH]1)[C@H]1CCc2ccccc2C1 | 16.0 |
| N[C@H](C(=O)NCc1ccncc1)c1ccncc1 | 77.7 |
| O=C(N[C@H]1CCNC1)c1ccc2ccnnc2c1 | 163.9 |
| CN(C)c1ccnnc1NC(=O)c1ccccc1 | 189.6 |
| C=C(C)/C(=C/c1ncco1)CCc1ncncn1 | 208.2 |
| O=C(Cc1cnc2nnccc2n1)C1CCCC1 | 216.4 |
| NCc1ccc(COc2cnc3c(n2)CC3)nc1 | 258.0 |
| c1nnc2cc(O[C@H]3C[C@H]4CCC[C@H]43)cnc2n1 | 292.6 |
| ONc1cccc(/C=N/c2c[nH]c3c2CCN3)c1 | 365.0 |
| COc1[nH]nc2cc(C#C[C@H]3CN3)c(CN)cc12 | 463.5 |